Vibrations, computed (isolated molecules, harmonic)

C=C[C@H](CC(=O)O)O/C=C\c1ccncc1, C12H13NO3:

Vibrational wavenumbers, cm⁻¹: 12, 25, 33, 55, 66, 90, 110, 173, 186, 230, 264, 300, 341, 375, 388, 408, 477, 525, 538, 577, 606, 644, 669, 677, 684, 746, 751, 771, 819, 848, 884, 896, 926, 939, 959, 976, 982, 1005, 1007, 1015, 1024, 1093, 1094, 1112, 1118, 1166, 1174, 1222, 1246, 1249, 1266, 1282, 1304, 1320, 1350, 1366, 1391, 1429, 1442, 1454, 1460, 1464, 1531, 1592, 1644, 1693, 1706, 1820, 3032, 3067, 3130, 3151, 3161, 3162, 3169, 3171, 3190, 3193, 3242, 3250, 3764
Zero-point energy: 608.1 kJ/mol
Entropy at 298.15 K (vibrations below 60 cm^-1 counted as 60): 523.5 J/(mol K)
Rotational constants (GHz): 0.841, 0.276, 0.248

C=C[C@H](CC(C)=O)O/C=C/C(=C)C, C11H16O2:

Vibrational wavenumbers, cm⁻¹: 30, 36, 48, 68, 95, 118, 132, 154, 156, 218, 229, 236, 271, 307, 323, 390, 434, 473, 496, 515, 564, 573, 665, 688, 712, 804, 845, 852, 870, 890, 921, 945, 954, 970, 1000, 1008, 1032, 1051, 1067, 1069, 1115, 1148, 1199, 1204, 1224, 1281, 1310, 1329, 1356, 1358, 1380, 1391, 1409, 1417, 1448, 1452, 1461, 1474, 1486, 1491, 1507, 1662, 1690, 1710, 1773, 3024, 3032, 3038, 3045, 3087, 3093, 3115, 3132, 3147, 3154, 3165, 3170, 3174, 3179, 3238, 3248
Zero-point energy: 643.1 kJ/mol
Entropy at 298.15 K (vibrations below 60 cm^-1 counted as 60): 519.0 J/(mol K)
Rotational constants (GHz): 1.923, 0.290, 0.281

C=C[C@H](CC(C)=O)O/C=C\C(=C)C, C11H16O2:

Vibrational wavenumbers, cm⁻¹: 7, 31, 47, 61, 75, 88, 108, 158, 170, 227, 239, 270, 317, 336, 358, 370, 406, 450, 492, 526, 568, 615, 682, 707, 742, 792, 803, 833, 884, 892, 931, 937, 956, 978, 985, 1004, 1019, 1046, 1074, 1090, 1106, 1136, 1163, 1208, 1246, 1295, 1300, 1317, 1332, 1357, 1385, 1402, 1410, 1437, 1462, 1464, 1469, 1474, 1483, 1486, 1503, 1653, 1693, 1705, 1779, 3038, 3041, 3048, 3057, 3108, 3111, 3112, 3129, 3144, 3146, 3158, 3164, 3165, 3187, 3236, 3239
Zero-point energy: 643.7 kJ/mol
Entropy at 298.15 K (vibrations below 60 cm^-1 counted as 60): 520.9 J/(mol K)
Rotational constants (GHz): 0.905, 0.525, 0.372

C=C[C@H](CC(C)=O)O/C=C/F, C8H11FO2:

Vibrational wavenumbers, cm⁻¹: 38, 53, 88, 100, 106, 133, 153, 200, 270, 283, 322, 331, 384, 431, 480, 528, 590, 651, 708, 773, 821, 854, 916, 924, 957, 969, 989, 1016, 1059, 1125, 1156, 1166, 1194, 1229, 1236, 1311, 1319, 1331, 1335, 1354, 1390, 1410, 1459, 1468, 1474, 1486, 1692, 1723, 1775, 3037, 3043, 3054, 3089, 3113, 3146, 3158, 3165, 3220, 3243, 3264
Zero-point energy: 462.3 kJ/mol
Entropy at 298.15 K (vibrations below 60 cm^-1 counted as 60): 463.3 J/(mol K)
Rotational constants (GHz): 2.245, 0.516, 0.474

C=C[C@H](CC(C)=O)O/C=C/P(C)C, C10H17O2P:

Vibrational wavenumbers, cm⁻¹: 28, 38, 44, 62, 86, 91, 108, 135, 153, 198, 200, 223, 234, 249, 278, 296, 328, 340, 381, 399, 479, 524, 580, 592, 691, 700, 722, 799, 819, 833, 847, 854, 889, 918, 943, 955, 968, 970, 983, 988, 1016, 1060, 1124, 1164, 1190, 1198, 1235, 1261, 1312, 1313, 1320, 1328, 1352, 1366, 1389, 1409, 1458, 1466, 1467, 1468, 1473, 1476, 1481, 1486, 1652, 1692, 1774, 3023, 3025, 3036, 3043, 3067, 3089, 3110, 3110, 3113, 3128, 3128, 3145, 3156, 3160, 3165, 3190, 3242
Zero-point energy: 656.7 kJ/mol
Entropy at 298.15 K (vibrations below 60 cm^-1 counted as 60): 548.8 J/(mol K)
Rotational constants (GHz): 1.473, 0.272, 0.265

C=C[C@H](CC(C)=O)O/C=C\P(C)C, C10H17O2P:

Vibrational wavenumbers, cm⁻¹: 25, 46, 50, 67, 73, 81, 90, 147, 186, 193, 205, 215, 222, 231, 273, 287, 345, 378, 416, 466, 482, 526, 614, 622, 680, 703, 716, 727, 747, 825, 830, 870, 899, 927, 933, 934, 957, 966, 984, 1006, 1021, 1074, 1102, 1127, 1164, 1208, 1235, 1261, 1299, 1313, 1316, 1328, 1352, 1377, 1389, 1399, 1466, 1466, 1469, 1470, 1477, 1480, 1481, 1486, 1661, 1693, 1771, 3026, 3028, 3032, 3042, 3063, 3104, 3114, 3115, 3123, 3127, 3129, 3144, 3157, 3158, 3159, 3180, 3240
Zero-point energy: 656.6 kJ/mol
Entropy at 298.15 K (vibrations below 60 cm^-1 counted as 60): 548.0 J/(mol K)
Rotational constants (GHz): 0.903, 0.452, 0.334